## Conformers (computed, gas phase, atoms numbered as in the SMILES, hydrogens last, ±0.4 kJ/mol)

### Clc1ccc(/C=C\C=C\Br)cc1

conformer,shape,energy above the lowest (kJ/mol)
1,C4-C5-C6-C7 -142°; C6-C7-C8-C9 -175°,0.00
2,C4-C5-C6-C7 -42°; C6-C7-C8-C9 -41°,15.08

### Clc1ccc(/C=C/C=C\C2CCC2)cc1

conformer,shape,energy above the lowest (kJ/mol)
1,C4-C5-C6-C7 1°; C6-C7-C8-C9 -178°; C8-C9-C10-C11 -130°,0.00
2,C4-C5-C6-C7 -2°; C6-C7-C8-C9 178°; C8-C9-C10-C11 -176°,7.39
3,C4-C5-C6-C7 -2°; C6-C7-C8-C9 -180°; C8-C9-C10-C11 -54°,10.59
4,C4-C5-C6-C7 164°; C6-C7-C8-C9 -37°; C8-C9-C10-C11 -149°,11.67